## Calculated conformers (isolated molecules, atoms numbered as in the SMILES, hydrogens last, from a machine-learned potential, ±0.004 eV)

### C#CNS(=O)(=O)c1ccc(CN)cc1

| conformer | shape | relative energy (eV) |
| --- | --- | --- |
| 1 | C2-N3-S4-O5 52°; N3-S4-C7-C8 -90°; C9-C10-C11-N12 -33°; C10-C11-N12-H21 -69° | 0.000 |
| 2 | C2-N3-S4-O5 178°; N3-S4-C7-C8 92°; C9-C10-C11-N12 148°; C10-C11-N12-H21 -69° | 0.002 |
| 3 | C2-N3-S4-O5 -52°; N3-S4-C7-C8 -87°; C9-C10-C11-N12 34°; C10-C11-N12-H21 -172° | 0.003 |
| 4 | C2-N3-S4-O5 52°; N3-S4-C7-C8 86°; C9-C10-C11-N12 90°; C10-C11-N12-H21 58° | 0.020 |
| 5 | C2-N3-S4-O5 -53°; N3-S4-C7-C8 91°; C9-C10-C11-N12 -94°; C10-C11-N12-H21 -59° | 0.022 |

### CC(=O)C=C=CCF

| conformer | shape | relative energy (eV) |
| --- | --- | --- |
| 1 | C1-C2-C4-C5 0°; C5-C6-C7-F8 118° | 0.000 |
| 2 | C1-C2-C4-C5 2°; C5-C6-C7-F8 5° | 0.042 |
| 3 | C1-C2-C4-C5 176°; C5-C6-C7-F8 121° | 0.086 |